## Reaction energies, calculated (isolated molecules, 298.15 K, ±0.5 kcal/mol)

| reaction | type | reaction enthalpy (kcal/mol) | ΔG (kcal/mol) |
| --- | --- | --- | --- |
| CCCOO + fluoroform (FC(F)F) ⇌ OOCCC(F)(F)F + methane (C) | reverse of the exchange of groups with methane | -8.8 | -7.1 |
| OCCC(F)(F)F + water (O) ⇌ OOCCC(F)(F)F + hydrogen ([H][H]) | reverse of the reduction of the hydroperoxide with hydrogen | 76.1 | 77.9 |
| O=CCC(F)(F)F + water (O) ⇌ OOCCC(F)(F)F | reverse of the loss of water from the hydroperoxide | 55.7 | 66.8 |
| CCC(F)(F)F + methyl hydroperoxide (COO) ⇌ OOCCC(F)(F)F + methane (C) | reverse of the exchange of groups with methane | -3.6 | -1.6 |